A molecule relaxed and distorted: calculated positions (Å); atoms in the order of the SMILES, hydrogens last

# C[C@@H](OO)c1cccs1

0.27 eV higher:
atom x y z
C1 -1.38 -1.58 1.06
C2 -1.00 -0.79 -0.21
O3 -2.16 -0.05 -0.47
O4 -1.97 0.61 -1.76
C5 0.23 0.06 -0.04
C6 1.41 0.02 -0.68
C7 2.31 0.94 -0.28
C8 1.78 1.82 0.69
S9 0.19 1.38 1.05
H10 -1.61 -0.88 1.85
H11 -2.26 -2.19 0.88
H12 -0.52 -2.22 1.35
H13 -0.78 -1.47 -1.02
H14 -1.56 1.42 -1.49
H15 1.63 -0.79 -1.39
H16 3.33 1.10 -0.66
H17 2.27 2.69 1.13

Relaxed:
atom x y z
C1 -1.36 -1.58 1.05
C2 -1.00 -0.80 -0.20
O3 -2.17 -0.04 -0.48
O4 -1.97 0.60 -1.77
C5 0.21 0.07 -0.03
C6 1.41 -0.02 -0.67
C7 2.34 0.97 -0.26
C8 1.81 1.82 0.67
S9 0.19 1.40 1.06
H10 -1.58 -0.90 1.87
H11 -2.22 -2.21 0.86
H12 -0.52 -2.21 1.35
H13 -0.81 -1.48 -1.04
H14 -1.58 1.44 -1.49
H15 1.62 -0.78 -1.41
H16 3.34 1.07 -0.65
H17 2.28 2.67 1.14